Computed isomers (gas phase, 298.15 K)

C8H16O2 (±0.009 eV):

{"isomer": "CO[C@H]1C[C@H](C(C)C)CO1", "delta_h_relative_to_the_lowest_isomer_listed_ev": 0.000}
{"isomer": "CO[C@H]1C[C@@H](C(C)C)CO1", "delta_h_relative_to_the_lowest_isomer_listed_ev": 0.012}

C3H6ClNO2S (±0.016 eV):

{"isomer": "O=C(NCCl)OCS", "delta_h_relative_to_the_lowest_isomer_listed_ev": 0.000}
{"isomer": "O=C(NCS)OCCl", "delta_h_relative_to_the_lowest_isomer_listed_ev": 0.065}
{"isomer": "O=C(O)[C@H](S)NCCl", "delta_h_relative_to_the_lowest_isomer_listed_ev": 0.153}
{"isomer": "CSN(CCl)C(=O)O", "delta_h_relative_to_the_lowest_isomer_listed_ev": 0.166}
{"isomer": "N[C@H](Cl)C(=O)OCS", "delta_h_relative_to_the_lowest_isomer_listed_ev": 0.330}
{"isomer": "N[C@H](S)C(=O)OCCl", "delta_h_relative_to_the_lowest_isomer_listed_ev": 0.459}
{"isomer": "O=[N+]([O-])CC[C@H](S)Cl", "delta_h_relative_to_the_lowest_isomer_listed_ev": 3.143}
{"isomer": "CS[C@H](Cl)C[N+](=O)[O-]", "delta_h_relative_to_the_lowest_isomer_listed_ev": 3.250}
{"isomer": "O=[N+]([O-])CSCCCl", "delta_h_relative_to_the_lowest_isomer_listed_ev": 3.301}
{"isomer": "CSC[C@H](Cl)[N+](=O)[O-]", "delta_h_relative_to_the_lowest_isomer_listed_ev": 3.333}

C14H11Cl2N (±0.012 eV):

{"isomer": "Clc1ccc(/C=N/Cc2ccc(Cl)cc2)cc1", "delta_h_relative_to_the_lowest_isomer_listed_ev": 0.000}
{"isomer": "Clc1ccc(/C=N\\Cc2ccc(Cl)cc2)cc1", "delta_h_relative_to_the_lowest_isomer_listed_ev": 0.230}

C8H14ClN (±0.009 eV):

{"isomer": "CC(C)(C)/C=C/C=N/CCl", "delta_h_relative_to_the_lowest_isomer_listed_ev": 0.000}
{"isomer": "CC(C)(C)/C=C\\C=N\\CCl", "delta_h_relative_to_the_lowest_isomer_listed_ev": 0.087}
{"isomer": "CC(C)(C)/C=C/C=N\\CCl", "delta_h_relative_to_the_lowest_isomer_listed_ev": 0.110}
{"isomer": "CC(C)(C)/C=C\\C=N/CCl", "delta_h_relative_to_the_lowest_isomer_listed_ev": 0.358}

C12H18N6O2S2 (±0.04 eV):

{"isomer": "CC[C@H](C)O[C@@](NC(C)=O)(Nc1nnsc1N)c1cncs1", "delta_h_relative_to_the_lowest_isomer_listed_ev": 0.000}
{"isomer": "CCc1c(C)nn(/C(C)=N/c2nc(CN)ns2)c1S(C)(=O)=O", "delta_h_relative_to_the_lowest_isomer_listed_ev": 0.273}
{"isomer": "O=C[C@H]1C[C@@H](NC(=O)n2ncnn2)C[C@H]2CSC[C@H](S)N[C@H]21", "delta_h_relative_to_the_lowest_isomer_listed_ev": 0.376}
{"isomer": "O/N=C/[C@]12CSCS[C@H]1N[C@@H](/N=C/OCCc1nnc[nH]1)C2", "delta_h_relative_to_the_lowest_isomer_listed_ev": 1.912}

C9H6N6O2S2 (±0.04 eV):

{"isomer": "O=S(=O)(Nc1ncns1)c1ccc2ncnnc2c1", "delta_h_relative_to_the_lowest_isomer_listed_ev": 0.000}
{"isomer": "CS(=O)(=O)c1nc(C#N)cnc1Sc1cncnn1", "delta_h_relative_to_the_lowest_isomer_listed_ev": 1.454}